# Electron affinities of radicals, calculated (gas phase, 298.15 K, from a machine-learned potential, ±2 kJ/mol)

radical                       anion                        electron affinity (kJ/mol)
[CH2]S(=O)(=O)C=CC(=O)OCCC    [CH2-]S(=O)(=O)C=CC(=O)OCCC  261
CN(C)[C](N)C(=O)NCC(N)=O      CN(C)[C-](N)C(=O)NCC(N)=O    139
CN(C)C([NH])C(=O)NCC(N)=O     CN(C)C([NH-])C(=O)NCC(N)=O   201
CN(C)C(N)C(=O)[N]CC(N)=O      CN(C)C(N)C(=O)[N-]CC(N)=O    329
CN(C)C(N)C(=O)N[CH]C(N)=O     CN(C)C(N)C(=O)N[CH-]C(N)=O   164
CN(C)C(N)C(=O)NCC([NH])=O     CN(C)C(N)C(=O)NCC([NH-])=O   322
FC1=N[N]C(OCn2ncc3c2CCC3)=N1  Fc1n[n-]c(OCn2ncc3c2CCC3)n1  339
[C]#CC(O)C=CC=O               [C-]#CC(O)C=CC=O             358
C#CC([O])C=CC=O               C#CC([O-])C=CC=O             282